Distorted molecules, calculated forces (eV/Å, ±0.009) and positions (Å). Atoms in the order of the SMILES, hydrogens last

CC(=O)O/C=C(\c1ccc(C#N)cc1)C1CC1

Energy above the relaxed shape: 2.75 eV

C1: force (2.46, -4.38, -6.77); at (2.86, -2.10, 2.45)
C2: force (-2.16, -4.35, 0.47); at (1.66, -2.52, 1.56)
O3: force (2.13, 5.58, 0.82); at (1.27, -3.73, 1.31)
O4: force (3.55, -0.59, 1.61); at (0.89, -1.41, 1.21)
C5: force (-1.12, -5.09, -0.01); at (-0.11, -1.59, 0.38)
C6: force (-1.89, 4.42, -1.08); at (-0.71, -0.63, -0.23)
C7: force (1.59, -4.54, 3.91); at (-0.40, 0.89, -0.14)
C8: force (-0.41, 3.46, -2.44); at (0.16, 1.31, 1.13)
C9: force (-2.14, -1.64, -4.61); at (0.50, 2.66, 1.29)
C10: force (0.84, -2.75, 3.93); at (0.28, 3.56, 0.13)
C11: force (1.86, 7.62, -0.15); at (0.70, 4.86, 0.34)
N12: force (-1.54, -5.42, -0.18); at (1.05, 6.03, 0.42)
C13: force (-0.08, -1.34, -1.03); at (-0.20, 3.06, -1.02)
C14: force (-0.03, 3.13, 0.12); at (-0.49, 1.68, -1.19)
C15: force (-1.02, -0.84, -3.47); at (-1.89, -0.90, -1.02)
C16: force (-3.42, 0.15, 0.83); at (-1.65, -1.10, -2.57)
C17: force (-0.69, 3.69, -0.18); at (-2.19, -2.25, -1.70)
H18: force (-1.99, 3.18, 5.07); at (2.58, -1.65, 3.25)
H19: force (-1.01, 1.37, -0.58); at (3.46, -3.03, 2.72)
H20: force (-0.40, -0.45, 0.94); at (3.47, -1.45, 1.77)
H21: force (0.52, 2.33, 0.25); at (-0.43, -2.71, 0.27)
H22: force (0.00, -1.56, 1.22); at (0.31, 0.71, 1.96)
H23: force (1.16, 1.33, 2.55); at (0.82, 2.99, 2.19)
H24: force (-0.26, 0.91, -1.16); at (-0.26, 3.69, -1.85)
H25: force (-0.58, -0.73, -1.57); at (-0.85, 1.37, -2.11)
H26: force (0.94, -0.30, 0.40); at (-2.82, -0.29, -0.89)
H27: force (1.74, -0.13, -0.15); at (-0.71, -1.22, -2.99)
H28: force (0.56, -0.36, 0.92); at (-2.36, -0.63, -3.30)
H29: force (-0.12, -0.37, -0.19); at (-3.23, -2.49, -1.74)
H30: force (1.50, -2.34, 0.53); at (-1.48, -2.96, -1.55)

Br[C@H]1CCC=C[C@@H]1[C@H]1CO1

Energy above the relaxed shape: 1.54 eV

Br1: force (0.07, 0.21, -2.21); at (0.32, 0.02, -3.00)
C2: force (-0.16, -1.01, 3.31); at (0.19, -0.41, -1.22)
C3: force (0.05, 0.21, -2.49); at (1.42, -1.21, -0.71)
C4: force (3.24, -1.15, -0.21); at (1.29, -1.66, 0.71)
C5: force (1.35, -2.46, 2.89); at (0.85, -0.56, 1.55)
C6: force (-2.47, 3.21, -1.60); at (0.33, 0.53, 1.13)
C7: force (7.70, -1.51, 3.24); at (0.02, 0.85, -0.39)
C8: force (-7.32, 3.89, -2.79); at (-1.15, 1.50, -0.51)
C9: force (-0.99, -0.01, 1.17); at (-2.38, 1.23, 0.21)
O10: force (0.13, -1.77, -0.98); at (-1.67, 2.49, 0.48)
H11: force (0.16, 0.37, -0.63); at (-0.69, -1.05, -1.00)
H12: force (-0.06, -0.14, 0.43); at (2.28, -0.55, -0.89)
H13: force (-0.16, 0.30, 0.57); at (1.58, -2.04, -1.43)
H14: force (-0.83, -0.74, -0.01); at (0.66, -2.51, 0.80)
H15: force (-2.15, 1.21, -0.31); at (2.36, -2.11, 1.01)
H16: force (-0.03, 0.18, -0.40); at (0.95, -0.72, 2.63)
H17: force (0.37, -0.35, -0.70); at (-0.04, 1.27, 1.86)
H18: force (-1.10, -1.06, -0.39); at (0.88, 1.60, -0.58)
H19: force (0.65, -0.03, 1.29); at (-1.42, 1.81, -1.57)
H20: force (0.32, 0.34, -0.07); at (-2.37, 0.51, 1.04)
H21: force (1.22, 0.34, -0.11); at (-3.42, 1.29, -0.19)